Heats of reaction, calculated (gas phase, 298.15 K, ±3 kJ/mol):

reaction	type	reaction enthalpy (kJ/mol)	Gibbs energy of reaction (kJ/mol)	log10 K
N#CN1C=CC=CC1 + water, O → NC(=O)N1C=CC=CC1	addition of water to the C≡N bond	-136.0	-86.2	15.1
N#CN1C=CC=CC1 + bromine, BrBr → N#CN1CC=CC(Br)C1Br	addition of bromine to the C=C bond	-102.4	-53.7	9.4
N#CN1C=CC=CC1 + hydrogen chloride, Cl → N#CN1C=CC(Cl)CC1	addition of hydrogen chloride to the C=C bond	-59.1	-13.2	2.3
N#CN1C=CC=CC1 + hydrogen bromide, Br → N#CN1CC=CCC1Br	addition of hydrogen bromide to the C=C bond	-57.3	-10.3	1.8
N#Cc1ccc(N2C=CC=CC2)cc1 + hydrogen, [H][H] → N#Cc1ccc(N2CC=CCC2)cc1	hydrogenation of the C=C bond	-85.8	-48.6	8.5
N#Cc1ccc(N2C=CC=CC2)cc1 + nitric acid, O[N+](=O)[O-] → N#Cc1ccc(N2C=CC=CC2)c([N+](=O)[O-])c1 + water, O	nitration of the aromatic ring with nitric acid	-92.3	-85.9	15.1
N#Cc1ccc(N2C=CC=CC2)cc1 + chlorine, ClCl → N#Cc1ccc(N2C=CC=CC2Cl)cc1 + hydrogen chloride, Cl	chlorination of a saturated carbon	-152.9	-150.0	26.3
N#Cc1ccc(N2C=CC=CC2)cc1 + hydrogen chloride, Cl → N#Cc1ccc(N2C=CC(Cl)CC2)cc1	addition of hydrogen chloride to the C=C bond	-57.0	-10.8	1.9
Nc1ccc(N2C=CC=CC2)cc1 + water, O → Nc1ccc(N2CC=CC(O)C2)cc1	addition of water to the C=C bond	-9.2	39.5	-6.9
Nc1ccc(N2C=CC=CC2)cc1 + nitric acid, O[N+](=O)[O-] → Nc1ccc(N2C=CC=CC2)cc1[N+](=O)[O-] + water, O	nitration of the aromatic ring with nitric acid	-136.2	-128.8	22.6
Nc1ccc(N2C=CC=CC2)cc1 + hydrogen, [H][H] → Nc1ccc(N2CC=CCC2)cc1	hydrogenation of the C=C bond	-81.8	-43.9	7.7
Nc1ccc(N2C=CC=CC2)cc1 + bromine, BrBr → Nc1ccc(N2C=CC(Br)C(Br)C2)cc1	addition of bromine to the C=C bond	-120.7	-71.0	12.4
O=C(O)N1C=CC=CC1 + hydrogen bromide, Br → O=C(O)N1CC=CC(Br)C1	addition of hydrogen bromide to the C=C bond	-46.1	0.0	-0.0
O=C(O)N1C=CC=CC1 + ethylene, C=C → O=C(O)N1CC2C=CC1CC2	Diels-Alder reaction with ethylene	-128.1	-69.2	12.1
O=C(O)N1C=CC=CC1 + bromine, BrBr → O=C(O)N1CC=CC(Br)C1Br	addition of bromine to the C=C bond	-104.7	-55.9	9.8
O=C(O)N1C=CC=CC1 + hydrogen, [H][H] → O=C(O)N1CC=CCC1	hydrogenation of the C=C bond	-96.8	-59.4	10.4
O=[N+]([O-])c1ccc(N2C=CC=CC2)cc1 + 3 hydrogen, [H][H] → Nc1ccc(N2C=CC=CC2)cc1 + 2 water, O	reduction of the nitro group with hydrogen	-446.4	-434.1	76.1
O=[N+]([O-])c1ccc(N2C=CC=CC2)cc1 + chlorine, ClCl → O=[N+]([O-])c1ccc(N2C=CC=CC2)cc1Cl + hydrogen chloride, Cl	chlorination of the aromatic ring	-92.1	-90.1	15.8
O=[N+]([O-])c1ccc(N2C=CC=CC2)cc1 + hydrogen bromide, Br → O=[N+]([O-])c1ccc(N2C=CCC(Br)C2)cc1	addition of hydrogen bromide to the C=C bond	-59.9	-14.1	2.5
O=[N+]([O-])c1ccc(N2C=CC=CC2)cc1 + hydrogen chloride, Cl → O=[N+]([O-])c1ccc(N2C=CC(Cl)CC2)cc1	addition of hydrogen chloride to the C=C bond	-56.9	-10.5	1.8
OCCN1C=CC=CC1 + ethylene, C=C → OCCN1CC2C=CC1CC2	Diels-Alder reaction with ethylene	-117.7	-58.1	10.2
OCCN1C=CC=CC1 + chlorine, ClCl → OCC(Cl)N1C=CC=CC1 + hydrogen chloride, Cl	chlorination of a saturated carbon	-138.2	-136.0	23.8
OCCN1C=CC=CC1 + bromine, BrBr → OCCN1CC=CC(Br)C1Br	addition of bromine to the C=C bond	-121.6	-72.9	12.8
OCCN1C=CC=CC1 + hydrogen, [H][H] → OCCN1CC=CCC1	hydrogenation of the C=C bond	-92.4	-53.8	9.4
BrC1C=CCC=C1 + ammonia, N → NC1C=CCC=C1 + hydrogen bromide, Br	exchange of bromine for amino	25.4	28.3	-4.9
BrC1C=CCC=C1 + chlorine, ClCl → ClC1(Br)C=CCC=C1 + hydrogen chloride, Cl	chlorination of a saturated carbon	-113.0	-110.1	19.3
BrC1C=CCC=C1 + hydrogen bromide, Br → BrC1C=CCCC1Br	addition of hydrogen bromide to the C=C bond	-65.8	-18.4	3.2
BrC1C=CCC=C1 + hydrogen, [H][H] → BrC1C=CCCC1	hydrogenation of the C=C bond	-113.3	-74.9	13.1
C#CC1C=CC(Br)C=C1 + chlorine, ClCl → C#CC1C=CC(Cl)(Br)C=C1 + hydrogen chloride, Cl	chlorination of a saturated carbon	-110.1	-106.8	18.7
C#CC1C=CC(Br)C=C1 + chlorine, ClCl → C#CC1(Cl)C=CC(Br)C=C1 + hydrogen chloride, Cl	chlorination of a saturated carbon	-114.3	-111.4	19.5
C#CC1C=CC(Br)C=C1 + hydrogen chloride, Cl → C#CC1C=CC(Cl)C=C1 + hydrogen bromide, Br	exchange of bromine for chlorine	12.3	12.0	-2.1
C#CC1C=CC(Br)C=C1 + hydrogen bromide, Br → C#CC1C=CC(Br)C(Br)C1	addition of hydrogen bromide to the C=C bond	-62.1	-15.9	2.8
C#CC1C=CC(C#C)C=C1 + water, O → C#CC1C=CC(C#C)C(O)C1	addition of water to the C=C bond	-52.3	-4.8	0.8
C#CC1C=CC(C#C)C=C1 + bromine, BrBr → C#CC1C=CC(C#C)C(Br)C1Br	addition of bromine to the C=C bond	-112.5	-62.6	11.0
C#CC1C=CC(C#C)C=C1 + hydrogen bromide, Br → C#CC1C=CC(C#C)C(Br)C1	addition of hydrogen bromide to the C=C bond	-73.9	-28.8	5.0
C#CC1C=CC(C#C)C=C1 + hydrogen, [H][H] → C#CC1C=CC(C#C)CC1	hydrogenation of the C=C bond	-123.8	-86.2	15.1
C#CC1C=CC(CF)C=C1 + bromine, BrBr → C#CC1C=CC(CF)C(Br)C1Br	addition of bromine to the C=C bond	-116.3	-66.7	11.7
C#CC1C=CC(CF)C=C1 + methane, C → C#CC1C=CC(C)C=C1 + fluoromethane, CF	exchange of groups with methane	23.4	17.8	-3.1
C#CC1C=CC(CF)C=C1 + water, O → C#CC1C=CC(CF)CC1O	addition of water to the C=C bond	-49.1	-1.0	0.2
C#CC1C=CC(CF)C=C1 + water, O → C#CC1C=CC(CF)C(O)C1	addition of water to the C=C bond	-46.4	3.0	-0.5
C#CC1C=CC(N(C)C)C=C1 + hydrogen, [H][H] → C#CC1C=CC(N(C)C)CC1	hydrogenation of the C=C bond	-116.7	-78.8	13.8
C#CC1C=CC(N(C)C)C=C1 + hydrogen bromide, Br → C#CC1C=CC(N(C)C)CC1Br	addition of hydrogen bromide to the C=C bond	-68.4	-21.5	3.8
C#CC1C=CC(N(C)C)C=C1 + hydrogen, [H][H] → C=CC1C=CC(N(C)C)C=C1	hydrogenation of the C#C bond to C=C	-175.2	-138.2	24.2
C#CC1C=CC(N(C)C)C=C1 + water, O → C#CC1C=CC(N(C)C)CC1O	addition of water to the C=C bond	-46.8	1.7	-0.3
C#CC1C=CC(OC)C=C1 + hydrogen chloride, Cl → C#CC1C=CC(OC)C(Cl)C1	addition of hydrogen chloride to the C=C bond	-63.5	-17.1	3.0
C#CC1C=CC(OC)C=C1 + water, O → C#CC1C=CC(OC)CC1O	addition of water to the C=C bond	-50.3	-0.6	0.1
C#CC1C=CC(OC)C=C1 + hydrogen bromide, Br → C#CC1C=CC(OC)CC1Br	addition of hydrogen bromide to the C=C bond	-68.8	-22.9	4.0
C#CC1C=CC(OC)C=C1 + chlorine, ClCl → C#CC1C=CC(Cl)(OC)C=C1 + hydrogen chloride, Cl	chlorination of a saturated carbon	-139.1	-135.3	23.7